**Computed acidities (isolated molecules, 298.15 K, ±1.9 kJ/mol)**

N#CCc1cnco1:

ion formed: atom | deprotonation enthalpy (kJ/mol)
N#C[CH-]c1cnco1: C | 1444

NC(=O)c1cnco1:

[NH-]C(=O)c1cnco1: N | 1470

Nc1cnco1:

[NH-]c1cnco1: N | 1500

OB(O)c1cnco1:

[O-]B(O)c1cnco1: O | 1461

OCCc1cnco1:

[O-]CCc1cnco1: O | 1539

OCc1cnco1:

[O-]Cc1cnco1: O | 1529